# Bonds broken and formed (computed, gas phase, 298.15 K, bond dissociation enthalpies in kcal/mol, machine-learned potential, ±0.5 kcal/mol)

CN(C=O)CCO + CCl (chloromethane) → CCN(C=O)CCO + Cl (hydrogen chloride): ΔH -9.2 kcal/mol
  broken: C-H in CN(C=O)CCO 93.7, C-Cl in CCl (chloromethane) 83.6
  formed: C-C in CCN(C=O)CCO 83.5, H-Cl in Cl (hydrogen chloride) 103.0

CN(C=O)CS(C)=O + CCl (chloromethane) → CC(=O)N(C)CS(C)=O + Cl (hydrogen chloride): ΔH -11.9 kcal/mol
  broken: C-H in CN(C=O)CS(C)=O 95.4, C-Cl in CCl (chloromethane) 83.6
  formed: C-C in CC(=O)N(C)CS(C)=O 87.9, H-Cl in Cl (hydrogen chloride) 103.0

CN(C=O)C[SiH3] + CCl (chloromethane) → C[SiH3] + CN(C=O)CCl: ΔH -7.3 kcal/mol
  broken: Si-C in CN(C=O)C[SiH3] 76.1, C-Cl in CCl (chloromethane) 83.6
  formed: Si-C in C[SiH3] 88.8, C-Cl in CN(C=O)CCl 78.2

CN(C=O)Cc1ccc(C#N)cc1 + Cl (hydrogen chloride) → CN(C=O)Cc1ccc(C#N)cc1Cl + [H][H] (hydrogen): ΔH 15.9 kcal/mol
  broken: C-H in CN(C=O)Cc1ccc(C#N)cc1 113.2, Cl-H in Cl (hydrogen chloride) 103.0
  formed: C-Cl in CN(C=O)Cc1ccc(C#N)cc1Cl 96.2, H-H in [H][H] (hydrogen) 104.1

CN(C=O)Cc1ccc(C(F)(F)F)cc1 + Cl (hydrogen chloride) → CCl (chloromethane) + O=CNCc1ccc(C(F)(F)F)cc1: ΔH 3.8 kcal/mol
  broken: C-N in CN(C=O)Cc1ccc(C(F)(F)F)cc1 93.9, Cl-H in Cl (hydrogen chloride) 103.0
  formed: C-Cl in CCl (chloromethane) 83.6, N-H in O=CNCc1ccc(C(F)(F)F)cc1 109.5

CN(C=O)Cc1ccc(F)cc1 + ClCl (chlorine) → Cl (hydrogen chloride) + CN(C=O)Cc1ccc(F)c(Cl)c1: ΔH -26.7 kcal/mol
  broken: H-C in CN(C=O)Cc1ccc(F)cc1 115.1, Cl-Cl in ClCl (chlorine) 57.8
  formed: H-Cl in Cl (hydrogen chloride) 103.0, C-Cl in CN(C=O)Cc1ccc(F)c(Cl)c1 96.6